# Bond dissociation enthalpy by substituent, calculated (isolated molecules, 298.15 K, ±2 kJ/mol)

substituent	molecule	product	bond dissociation enthalpy (kJ/mol)
dimethylamino	CN(C)c1cc(C(N)=O)n[nH]1	CN(C)c1[c]c(C(N)=O)n[nH]1 + [H]	510.7
ethyl	CCc1cc(C(N)=O)n[nH]1	CCc1[c]c(C(N)=O)n[nH]1 + [H]	510.9
methoxymethyl	COCc1cc(C(N)=O)n[nH]1	COCc1[c]c(C(N)=O)n[nH]1 + [H]	511.3
methylthio	CSc1cc(C(N)=O)n[nH]1	CSc1[c]c(C(N)=O)n[nH]1 + [H]	511.8
H	NC(=O)c1cc[nH]n1	NC(=O)c1[c]c[nH]n1 + [H]	512.5
methoxy	COc1cc(C(N)=O)n[nH]1	COc1[c]c(C(N)=O)n[nH]1 + [H]	513.2
formyl	NC(=O)c1cc(C=O)[nH]n1	NC(=O)c1[c]c(C=O)[nH]n1 + [H]	513.6
hydroxy	NC(=O)c1cc(O)[nH]n1	NC(=O)c1[c]c(O)[nH]n1 + [H]	513.8
methoxycarbonyl	COC(=O)c1cc(C(N)=O)n[nH]1	COC(=O)c1[c]c(C(N)=O)n[nH]1 + [H]	515.4
nitro	NC(=O)c1cc([N+](=O)[O-])[nH]n1	NC(=O)c1[c]c([N+](=O)[O-])[nH]n1 + [H]	520.8